Bonds broken and formed, calculated (gas phase, 298.15 K, bond dissociation enthalpies in kJ/mol, machine-learned potential, ±2 kJ/mol)

C#CCC=CC(=O)CCl + C -> C#CC + CC=CC(=O)CCl; broken C-C in C#CCC=CC(=O)CCl 447.1, C-H in C 438.0; formed C-C in C#CC 528.0, C-H in CC=CC(=O)CCl 353.4; ΔH 885.1 - 881.4 = 3.7 kJ/mol

C#CCC=CC(=O)CNC(C)=O + [H][H] -> C#CCC=CC=O + CNC(C)=O; broken C-C in C#CCC=CC(=O)CNC(C)=O 330.7, H-H in [H][H] 435.4; formed C-H in C#CCC=CC=O 377.8, C-H in CNC(C)=O 391.9; ΔH 766.1 - 769.7 = -3.6 kJ/mol